Conformers (computed, isolated molecules, atoms numbered as in the SMILES, hydrogens last, from a machine-learned potential, ±0.004 eV)

NC(=O)N1C[C@@H]2CCCN[C@@H](Cl)C[C@H]21

conformer: shape, ΔE (eV)
1: H15-N1-C2-O3 155°; N1-C2-N4-C5 -36°, 0.000
2: H15-N1-C2-O3 -167°; N1-C2-N4-C5 -38°, 0.034
3: H15-N1-C2-O3 -151°; N1-C2-N4-C5 158°, 0.045
4: H15-N1-C2-O3 156°; N1-C2-N4-C5 -41°, 0.066
5: H15-N1-C2-O3 15°; N1-C2-N4-C5 159°, 0.091

NC(=O)N1C[C@@H]2CCCN[C@H](Cl)C[C@@H]21

1: H15-N1-C2-O3 -155°; N1-C2-N4-C5 35°, 0.000
2: H15-N1-C2-O3 151°; N1-C2-N4-C5 -157°, 0.054
3: H15-N1-C2-O3 -15°; N1-C2-N4-C5 -158°, 0.085

NC(=O)N1C[C@@H]2CCCN[C@H](Cl)C[C@H]21

1: H15-N1-C2-O3 158°; N1-C2-N4-C5 155°, 0.000
2: H15-N1-C2-O3 -16°; N1-C2-N4-C5 150°, 0.007
3: H15-N1-C2-O3 155°; N1-C2-N4-C5 -34°, 0.013
4: H15-N1-C2-O3 -14°; N1-C2-N4-C5 -36°, 0.043
5: H15-N1-C2-O3 -153°; N1-C2-N4-C5 157°, 0.123